**Calculated torsional energies (isolated molecules, the rest relaxed at each angle, atoms numbered as in the SMILES, hydrogens last, from a machine-learned potential, ±0.004 eV)**

O=C1NC(=O)[C@@H](C(=O)O)N1

C4-C6-C7-O8 angle (degrees): torsional energy (eV)
0: 0.122
30: 0.115
60: 0.070
90: 0.010
120: 0.007
150: 0.067
180: 0.118
210: 0.094
240: 0.070
270: 0.070
300: 0.104
330: 0.127

C=C(C)c1ccc(F)[nH]1

C1-C2-C4-C5 angle (degrees): torsional energy (eV)
0: 0.075
30: 0.089
60: 0.157
90: 0.231
120: 0.147
150: 0.032
180: 0.000
210: 0.032
240: 0.147
270: 0.231
300: 0.157
330: 0.089

CC(=O)O[C@@H]1COC(=O)C1

C2-O4-C5-C6 angle (degrees): torsional energy (eV)
0: 0.272
30: 0.270
60: 0.135
90: 0.226
120: 0.287
150: 0.139
180: 0.016
210: 0.029
240: 0.054
270: 0.019
300: 0.007
330: 0.134

FCN1C=CC=CC1

F1-C2-N3-C4 angle (degrees): torsional energy (eV)
0: 0.344
30: 0.251
60: 0.041
90: 0.004
120: 0.111
150: 0.136
180: 0.240
210: 0.136
240: 0.111
270: 0.004
300: 0.041
330: 0.251